Computed isomers (isolated molecules, 298.15 K):

C8H10O4 (±0.9 kJ/mol):

isomer	relative enthalpy (kJ/mol)
COC(=O)/C=C\C=C\C(=O)OC	9
COC(=O)/C=C\C=C/C(=O)OC	13
COC(=O)/C=C/C=C/C(=O)OC	0

C16H24N4O3 (±1.4 kJ/mol):

isomer	relative enthalpy (kJ/mol)
CCCOc1nnc(CC)nc1CC(=O)[C@@H]1CC[C@@H](C(N)=O)C1	1
CCCOc1nnc(CC)nc1CC(=O)[C@@H]1CC[C@H](C(N)=O)C1	0

C6H6F3NS (±2 kJ/mol):

isomer	relative enthalpy (kJ/mol)
NCc1cscc1C(F)(F)F	0
CSc1ccc(C(F)(F)F)[nH]1	7